**Acidities of COC(=O)CCC(C)=O (calculated, gas phase, 298.15 K, from a machine-learned potential, ±0.5 kcal/mol)**

{"ion_formed": "COC(=O)[CH-]CC(C)=O", "atom": "C", "deprotonation_enthalpy_kcal_per_mol": 362.6}
{"ion_formed": "COC(=O)C[CH-]C(C)=O", "atom": "C", "deprotonation_enthalpy_kcal_per_mol": 363.4}
{"ion_formed": "[CH2-]C(=O)CCC(=O)OC", "atom": "C", "deprotonation_enthalpy_kcal_per_mol": 364.8}